**Computed tautomeric equilibria (isolated molecules, 298.15 K, machine-learned potential, ±1 kcal/mol)**

tautomer A	tautomer B	ΔH (A to B) (kcal/mol)	ΔG (A to B) (kcal/mol)	B at equilibrium (%)
C[Si](C)(C)N=C(O)c1nc(=N)s[nH]1	C[Si](C)(C)NC(=O)c1nsc(N)n1	-29.6	-29.2	>99
C[Si](C)(C)N=C(O)c1nsc(=N)[nH]1	C[Si](C)(C)NC(=O)c1nsc(N)n1	-20.2	-20.3	>99
C[Si](C)(C)NC(=O)c1nc(=N)s[nH]1	C[Si](C)(C)NC(=O)c1nsc(N)n1	-14.2	-13.7	>99
C[Si](C)(C)N=C(O)c1nsc(N)n1	C[Si](C)(C)NC(=O)c1nsc(N)n1	-15.7	-15.7	>99
C[Si](C)(C)c1c(CCC=C2C=CN=CN2)cccc1S(C)(=O)=O	C[Si](C)(C)c1c(CCCc2ccncn2)cccc1S(C)(=O)=O	-15.8	-16.0	>99
C[Si](C)(C)c1c(CCC=C2C=CNC=N2)cccc1S(C)(=O)=O	C[Si](C)(C)c1c(CCCc2ccncn2)cccc1S(C)(=O)=O	-15.4	-15.5	>99
C[Si](C)(C)c1cc(C(=O)C=Cn2cnnc2)c2[nH][nH]nc-2c1=S	C[Si](C)(C)c1cc(C(=O)C=Cn2cnnc2)c2[nH]nnc2c1S	-30.7	-29.9	>99
C[Si](C)(C)C1=CC(=C(O)C=Cn2cnnc2)c2nn[nH]c2C1=S	C[Si](C)(C)c1cc(C(=O)C=Cn2cnnc2)c2[nH]nnc2c1S	-9.0	-9.5	>99
C[Si](C)(C)C1=CC(C(=O)C=Cn2cnnc2)c2n[nH]nc2C1=S	C[Si](C)(C)c1cc(C(=O)C=Cn2cnnc2)c2[nH]nnc2c1S	-23.5	-23.4	>99
C[Si](C)(C)C1=CC(C(=O)C=Cn2cnnc2)c2[nH]nnc2C1=S	C[Si](C)(C)c1cc(C(=O)C=Cn2cnnc2)c2[nH]nnc2c1S	-27.1	-26.9	>99